Geometry and vibrations (computed, isolated molecules, Å, at the energy minimum)

C=C[C@@H](Cc1ccccc1)C[C@H](C#N)C=C, C15H17N

Harmonic vibrations (cm^-1): 22, 29, 44, 62, 78, 85, 106, 115, 181, 226, 235, 265, 295, 332, 355, 388, 411, 428, 451, 515, 527, 571, 593, 629, 683, 695, 712, 764, 824, 836, 860, 868, 913, 931, 943, 950, 957, 988, 1006, 1006, 1018, 1019, 1025, 1043, 1050, 1067, 1103, 1107, 1117, 1167, 1175, 1199, 1213, 1234, 1251, 1288, 1300, 1317, 1322, 1327, 1333, 1349, 1363, 1376, 1390, 1461, 1464, 1487, 1492, 1494, 1533, 1632, 1654, 1691, 1695, 2288, 3031, 3034, 3045, 3062, 3083, 3090, 3125, 3140, 3145, 3159, 3166, 3171, 3186, 3195, 3207, 3232, 3241
Zero-point energy: 174.7 kcal/mol
Entropy at 298.15 K (vibrations below 60 cm^-1 counted as 60): 537.9 J/(mol K)
Rotational constants (GHz): 0.677, 0.330, 0.286

33
C15H17N
C -1.712 -0.530 3.044
C -0.743 0.220 2.520
C -0.378 0.248 1.067
C -0.594 1.659 0.491
C -0.402 1.713 -1.000
C 0.732 2.292 -1.566
C 0.918 2.299 -2.945
C -0.032 1.722 -3.778
C -1.171 1.144 -3.226
C -1.352 1.140 -1.848
C 1.071 -0.196 0.864
C 1.293 -1.675 1.222
C 2.733 -1.963 1.205
N 3.871 -2.166 1.173
C 0.577 -2.595 0.269
C -0.394 -3.426 0.637
H -1.939 -0.504 4.100
H -2.306 -1.188 2.421
H -0.163 0.870 3.170
H -1.036 -0.442 0.532
H -1.607 1.979 0.743
H 0.093 2.355 0.979
H 1.476 2.742 -0.921
H 1.804 2.753 -3.366
H 0.110 1.726 -4.850
H -1.918 0.699 -3.868
H -2.242 0.693 -1.424
H 1.729 0.423 1.479
H 1.365 -0.041 -0.176
H 0.933 -1.860 2.236
H 0.887 -2.537 -0.768
H -0.713 -3.497 1.668
H -0.890 -4.058 -0.085

C=C[C@@H](C#N)C[C@@H](C=C)P(C)C, C10H16NP

Harmonic vibrations (cm^-1): 27, 47, 63, 82, 105, 118, 158, 174, 202, 208, 229, 244, 261, 285, 302, 326, 386, 423, 484, 545, 598, 626, 658, 690, 732, 741, 813, 829, 874, 910, 934, 942, 956, 968, 986, 995, 1015, 1026, 1046, 1107, 1121, 1148, 1187, 1260, 1266, 1314, 1322, 1326, 1327, 1330, 1371, 1386, 1456, 1461, 1465, 1471, 1479, 1482, 1493, 1681, 1693, 2293, 3026, 3027, 3031, 3034, 3041, 3080, 3118, 3120, 3122, 3126, 3137, 3145, 3150, 3163, 3236, 3247
Zero-point energy: 147.6 kcal/mol
Entropy at 298.15 K (vibrations below 60 cm^-1 counted as 60): 513.3 J/(mol K)
Rotational constants (GHz): 1.207, 0.457, 0.431

28
C10H16NP
C 0.093 -3.185 3.094
C 0.010 -2.789 1.827
C -0.469 -1.443 1.353
C -0.934 -0.609 2.465
N -1.280 0.067 3.337
C 0.633 -0.709 0.571
C 0.178 0.615 -0.054
C 1.348 1.395 -0.555
C 1.545 2.695 -0.333
P -1.128 0.302 -1.361
C -0.099 -0.027 -2.849
C -1.632 2.025 -1.719
H -0.208 -2.541 3.910
H 0.461 -4.170 3.339
H 0.316 -3.456 1.029
H -1.324 -1.583 0.685
H 1.471 -0.524 1.247
H 0.996 -1.386 -0.207
H -0.337 1.206 0.710
H 2.072 0.847 -1.149
H 2.408 3.208 -0.733
H 0.851 3.274 0.263
H 0.488 -0.934 -2.710
H -0.771 -0.195 -3.690
H 0.568 0.801 -3.090
H -0.773 2.667 -1.916
H -2.288 2.024 -2.589
H -2.194 2.424 -0.875